Electron affinities of radicals (computed, gas phase, 298.15 K, from a machine-learned potential, ±0.5 kcal/mol)

radical: anion, electron affinity (kcal/mol)
C=C[CH]C(=O)c1cccc(S)c1: C=C[CH-]C(=O)c1cccc(S)c1, 50.3
C=CCC(=O)c1cccc([S])c1: C=CCC(=O)c1cccc([S-])c1, 62.2